**Geometry, computed (isolated molecules, Å, at the energy minimum)**

27
C12H11NO2S
H 0.8115 2.7241 -0.8259
C 3.7172 1.3626 2.4515
C -0.4635 -3.1390 -0.8739
H -2.2592 1.8634 0.8429
C 2.2236 2.1273 0.6677
H 0.5309 -3.3756 -0.5192
C 0.0665 0.8949 1.9266
N 4.7725 1.3001 2.9246
S -1.5228 0.1298 -2.1979
H 1.4822 0.2869 3.4227
C -1.8412 -1.6302 -2.4442
O -0.8664 -3.8601 -2.0477
H -1.2335 -3.0187 -0.1244
H -2.1450 -1.7377 -3.4842
O -2.2397 -0.6510 0.2227
H -2.6661 -1.9199 -1.7961
C 0.9561 2.1943 0.1058
H 0.2652 -2.2026 -2.7215
C -1.4996 1.6274 0.0987
C -0.1306 1.5852 0.7293
C 1.3278 0.8190 2.4956
C -1.8351 0.2563 -0.4608
C 2.4101 1.4377 1.8653
H -1.5298 2.3751 -0.6925
H 3.0653 2.6025 0.1859
H -0.7724 0.4090 2.4055
C -0.6242 -2.4607 -2.1565
SMILES: N#Cc1ccc(CC(=O)SC[C@H]2CO2)cc1

8
C2H2N2O2
C -0.0622 -0.0721 0.6914
H -0.5855 -0.5305 1.5262
N -0.7306 0.9524 -1.2964
C 1.2450 -0.7195 0.5181
H 0.0866 0.9871 0.8991
O -1.3547 0.8409 -2.2672
O -0.8752 -0.2355 -0.4591
N 2.2767 -1.2229 0.3879
SMILES: N#CCON=O

30
C13H15NS
C -1.5361 -0.9830 -0.0146
H 1.6052 3.4507 2.8276
H 1.8347 2.3324 0.6336
H 1.6009 0.2847 -0.3885
H -0.7455 3.9493 0.8555
S 0.4526 -4.2124 -2.4236
C -1.6461 -3.1108 -1.1226
C -0.1863 -0.8950 -0.4221
N 0.4279 -1.8733 -1.1562
C 0.8365 2.4765 1.0533
H -3.2998 -2.2407 -0.0984
H 2.6494 -4.3126 -3.2187
H 2.5897 -3.4188 -1.6767
C 0.0182 1.2654 0.6741
C 2.1125 -3.5646 -2.6404
H -3.1272 0.0014 1.0571
C -2.0937 0.0709 0.7429
H -2.1626 -4.0086 -1.4312
C -1.3367 1.1644 1.0775
C -0.2802 -2.9238 -1.4826
C 0.9722 2.6013 2.5699
H 0.8797 4.6109 0.6962
H 0.1685 3.6796 -0.6282
H 2.0831 -2.6219 -3.1777
C -2.2632 -2.1401 -0.3928
H -1.7807 1.9615 1.6590
H -0.0017 2.7582 3.0349
H 1.4092 1.7013 3.0002
C 0.5695 0.2434 -0.0629
C 0.2501 3.7542 0.4554
SMILES: CSc1ccc2ccc(C(C)C)cc2n1

39
C13H17N9
H 1.3634 -0.1719 2.0519
H -0.8021 0.7292 -1.8970
C -4.2165 -1.6570 0.2683
H 1.5576 -0.0507 -0.1436
N 4.8472 3.0274 0.3645
C -1.6025 -0.6979 0.6198
C 0.1755 0.9084 -1.4515
N 2.8925 2.6388 1.6477
H -0.1504 -0.7281 2.7841
N 2.6873 2.7014 -0.6126
C 0.4660 -0.7677 1.8884
H -0.6098 2.4072 -0.1029
N 1.5939 2.4909 1.2562
N -0.2873 -1.8389 -2.1804
H -1.2229 -2.6104 1.5321
C -3.2569 -2.4452 0.8905
C -3.8698 -0.3831 -0.1692
H -0.4615 -3.6905 -3.0408
C 3.4979 2.7705 0.4795
H -5.2239 -2.0243 0.1367
N 1.1480 -2.6335 -0.6758
N -0.0409 -3.1294 -2.3202
N -0.2789 -0.1822 0.7741
C -1.9582 -1.9751 1.0603
H 0.1077 3.0556 -1.5777
C 0.5272 -0.2038 -0.4698
H 5.2281 2.7191 -0.5136
H -4.6105 0.2491 -0.6385
H -3.5131 -3.4343 1.2438
H -2.3311 1.0999 -0.2965
H 0.8720 2.3056 1.9281
N 0.8041 -3.6338 -1.4453
C 0.2144 2.2947 -0.8061
H 5.3833 2.7183 1.1573
C 1.4897 2.5231 -0.0764
H 0.7788 -1.8015 1.7154
C 0.4753 -1.5464 -1.1329
C -2.5791 0.0960 0.0133
H 0.9055 0.8707 -2.2612
SMILES: CN(c1ccccc1)[C@H](CCc1nc(N)n[nH]1)c1nn[nH]n1